# Geometry (calculated, isolated molecules, Å, at the energy minimum)

28
C15H11NO
C -1.56 0.95 -0.64
C -1.30 2.94 0.25
N 4.30 0.45 3.31
H -0.76 -0.92 1.25
H -2.08 -1.94 -2.25
H -1.58 3.72 0.93
H -3.99 -1.47 -0.51
H 0.43 3.55 -0.92
C 0.29 -0.90 0.99
C 1.21 -0.44 1.91
C 3.53 0.05 2.54
C 3.00 -0.90 0.35
C -0.32 2.81 -0.68
H -4.04 0.28 0.12
C -0.49 1.52 -1.26
H 0.89 -0.09 2.88
H 4.05 -0.90 0.11
C -1.51 -1.41 -1.49
H 2.40 -1.74 -1.53
O -2.07 1.82 0.29
H 0.11 1.06 -2.03
H 0.12 -2.61 -1.93
C -3.50 -0.51 -0.37
C 2.07 -1.37 -0.56
C -2.24 -0.33 -0.80
C -0.25 -1.83 -1.28
C 2.57 -0.43 1.59
C 0.70 -1.35 -0.27
SMILES: C=C(/C=C\c1ccc(C#N)cc1)c1ccco1

19
C5H11BO2
H -1.65 2.15 -0.15
H -0.66 0.39 1.81
H -1.10 -1.28 1.40
H 3.12 -0.38 -2.53
H -0.20 -0.90 -0.94
C -2.50 1.67 0.32
O -3.12 -0.62 0.05
O 2.35 -0.33 -1.96
H 3.08 -1.87 -0.74
C 2.71 -0.83 -0.67
B 1.53 -0.81 0.33
H 1.75 -1.21 1.44
C -0.96 -0.27 1.00
C 0.12 -0.29 -0.09
H -2.59 2.09 1.32
H 3.55 -0.26 -0.24
H -3.41 1.87 -0.24
H 0.26 0.70 -0.53
C -2.28 0.18 0.43
SMILES: CC(=O)CCBCO

38
C14H24
H 2.04 2.11 -2.15
H -1.27 -4.48 1.46
H -1.64 -2.32 2.41
H 2.26 -1.50 0.80
C 1.06 2.23 -1.68
C -1.67 -2.32 1.32
H -0.18 4.18 0.90
C 1.62 0.30 -0.16
C -0.76 -1.19 0.76
H 2.24 -1.60 -0.95
C 1.68 -1.22 -0.09
H -0.30 -0.66 1.60
H 0.38 2.57 -2.46
C -0.24 3.46 0.08
H 1.44 0.70 0.84
H -0.05 -2.02 -1.07
C 0.33 -1.92 -0.04
H -1.43 1.51 -1.33
H -2.71 -2.18 1.03
C -0.79 2.13 0.58
C 1.13 3.29 -0.58
C -0.82 1.08 -0.53
H 1.86 3.00 0.17
H -0.94 3.87 -0.65
H -1.88 -0.74 -0.99
H 1.46 4.24 -1.00
H 2.61 0.67 -0.44
C 0.37 -3.33 0.55
C -1.10 -3.64 0.78
C -1.54 -0.20 -0.10
H -0.20 1.78 1.43
H 0.90 -3.29 1.51
H 0.50 0.19 -1.99
C 0.59 0.88 -1.14
H 0.88 -4.05 -0.08
H -1.81 2.27 0.96
H -1.57 -3.89 -0.17
H -2.45 0.10 0.44
SMILES: C1CC[C@@H]2C[C@H]3CCC[C@@H]3CC[C@@H]2C1

26
C7H16O2Si
H -1.03 0.34 2.07
H 1.23 -2.57 -0.07
Si -0.83 -1.22 0.15
H -0.49 0.32 -3.04
H -0.89 1.04 -0.83
H -0.72 -1.30 2.62
H 1.78 -0.27 -1.57
H -3.24 -0.66 0.13
C 1.68 1.44 -0.40
H 0.01 -3.08 -1.23
C -0.34 0.13 -1.09
H 0.60 -0.32 1.97
H 2.75 1.60 -0.39
C -0.46 -0.57 1.86
O 0.94 2.31 0.34
C 0.17 -2.75 -0.20
H 0.98 4.07 1.34
H -2.99 -2.33 0.65
O -0.75 -0.34 -2.39
H -0.12 -3.57 0.46
C 1.12 0.42 -1.06
H 1.91 4.07 -0.18
H -2.86 -1.90 -1.06
C 1.65 3.48 0.70
C -2.65 -1.56 -0.05
H 2.55 3.24 1.26
SMILES: CO/C=C\[C@@H](O)[Si](C)(C)C

31
C15H14ClF
H -4.59 0.76 2.07
H 2.30 1.88 1.73
C 2.39 1.43 0.75
C 2.62 0.29 -1.78
C 1.36 -1.75 -1.04
Cl 3.67 3.69 0.02
C -1.30 0.35 -0.64
H -0.40 -2.65 -1.84
C -1.53 -1.77 0.45
C -2.11 0.93 0.32
C -2.65 0.18 1.37
H -0.88 0.95 -1.43
H -2.75 -1.78 2.22
C 3.02 2.11 -0.28
C 1.88 0.16 0.50
C 1.98 -0.41 -0.76
C 3.15 1.55 -1.54
H 3.65 2.10 -2.33
H -0.03 -1.05 -2.50
C -0.06 -1.64 -1.58
H 2.72 -0.16 -2.76
F 2.12 -2.43 -1.98
H 1.38 -0.38 1.30
C -3.55 0.81 2.39
C -1.00 -1.01 -0.59
H -3.31 1.86 2.53
H -2.33 1.99 0.26
H -3.47 0.31 3.35
H 1.36 -2.36 -0.13
H -1.31 -2.83 0.51
C -2.34 -1.18 1.42
SMILES: Cc1ccc(C[C@@H](F)c2ccc(Cl)cc2)cc1

28
C9H15NO3
H 1.28 -1.32 -2.29
H -2.39 -1.36 0.00
C -0.40 -0.67 -0.06
C 1.90 0.33 -0.16
C -2.44 0.64 0.73
O -1.57 -0.38 -2.14
C -1.66 -1.37 2.01
C 0.56 0.36 0.55
H -1.92 1.29 1.44
C -1.76 -0.73 0.63
C 0.81 -0.33 -2.30
H -2.65 -1.49 2.45
H 0.70 0.16 1.61
H -2.48 1.14 -0.23
O 3.86 0.90 0.98
H -1.20 -2.36 1.95
C -0.51 -0.44 -1.56
H -3.46 0.52 1.09
H -1.07 -0.76 2.69
O 2.49 2.50 0.47
H 0.61 -0.07 -3.33
H 0.15 1.37 0.46
C 1.75 0.67 -1.64
H 2.72 0.67 -2.13
H 1.34 1.68 -1.71
N 2.83 1.33 0.48
H 0.08 -1.65 0.04
H 2.40 -0.62 -0.03
SMILES: CC(C)[C@@H]1C[C@H]([N+](=O)[O-])CCC1=O